Conformers, computed (gas phase, atoms numbered as in the SMILES, hydrogens last, from a machine-learned potential, ±0.004 eV)

CC(C)C(=O)CC1CC1

conformer: shape | relative energy (eV)
- 1: C1-C2-C4-O5 16°; C2-C4-C6-C7 169°; C4-C6-C7-C8 -157° | 0.000
- 2: C1-C2-C4-O5 14°; C2-C4-C6-C7 62°; C4-C6-C7-C8 -92° | 0.004
- 3: C1-C2-C4-O5 -102°; C2-C4-C6-C7 -157°; C4-C6-C7-C8 88° | 0.018
- 4: C1-C2-C4-O5 -100°; C2-C4-C6-C7 98°; C4-C6-C7-C8 48° | 0.023
- 5: C1-C2-C4-O5 -94°; C2-C4-C6-C7 -175°; C4-C6-C7-C8 -158° | 0.031

O=C(O)COC(=O)OCOC(F)(F)F

- 1: O1-C2-O3-H15 0°; O1-C2-C4-O5 0°; C2-C4-O5-C6 74°; C4-O5-C6-O7 6°; O5-C6-O8-C9 -176° | 0.000
- 2: O1-C2-O3-H15 2°; O1-C2-C4-O5 -176°; C2-C4-O5-C6 74°; C4-O5-C6-O7 2°; O5-C6-O8-C9 -177° | 0.046
- 3: O1-C2-O3-H15 1°; O1-C2-C4-O5 0°; C2-C4-O5-C6 -74°; C4-O5-C6-O7 -6°; O5-C6-O8-C9 176° | 0.061
- 4: O1-C2-O3-H15 0°; O1-C2-C4-O5 1°; C2-C4-O5-C6 -74°; C4-O5-C6-O7 -6°; O5-C6-O8-C9 -179° | 0.075
- 5: O1-C2-O3-H15 1°; O1-C2-C4-O5 -1°; C2-C4-O5-C6 -74°; C4-O5-C6-O7 -6°; O5-C6-O8-C9 -177° | 0.086

CN(c1ccccc1)[C@H]1C[N@]1C(F)(F)F

- 1: C1-N2-C3-C4 18°; C1-N2-C9-C10 -128°; C10-N11-C12-F13 -152° | 0.000
- 2: C1-N2-C3-C4 -126°; C1-N2-C9-C10 -22°; C10-N11-C12-F13 -160° | 0.045
- 3: C1-N2-C3-C4 173°; C1-N2-C9-C10 62°; C10-N11-C12-F13 82° | 0.056